Bonds broken and formed (computed, isolated molecules, 298.15 K, bond dissociation enthalpies in kcal/mol, from a machine-learned potential, ±0.5 kcal/mol)

NC(=O)CCON=O + hydrogen chloride (Cl) -> O=NOCCCl + formamide (NC=O); broken C-C in NC(=O)CCON=O 87.9, Cl-H in hydrogen chloride (Cl) 103.0; formed C-Cl in O=NOCCCl 84.5, C-H in formamide (NC=O) 93.8; ΔH 190.9 - 178.3 = 12.6 kcal/mol